# Computed conformers (gas phase, atoms numbered as in the SMILES, hydrogens last, machine-learned potential, ±0.1 kcal/mol)

## CCOCC(C)(C)[C@H]1c2nnsc2[C@@](Cl)(C(=O)NC#N)S[C@H]1N

{"conformer": "1", "shape": "C1-C2-O3-C4 179°; C2-O3-C4-C5 -177°; O3-C4-C5-C6 -65°; C4-C5-C8-C9 70°; C13-C14-C16-O17 -121°; hydrogen bond N18-H···N23 1.83 Å", "delta_e_kcal_per_mol": 0.00}
{"conformer": "2", "shape": "C1-C2-O3-C4 74°; C2-O3-C4-C5 170°; O3-C4-C5-C6 -51°; C4-C5-C8-C9 -171°; C13-C14-C16-O17 -124°; hydrogen bond N18-H···N23 1.83 Å; hydrogen bond N23-H···O3 2.17 Å", "delta_e_kcal_per_mol": 0.06}
{"conformer": "3", "shape": "C1-C2-O3-C4 179°; C2-O3-C4-C5 176°; O3-C4-C5-C6 -51°; C4-C5-C8-C9 -170°; C13-C14-C16-O17 -25°; hydrogen bond N23-H···O3 2.17 Å", "delta_e_kcal_per_mol": 0.41}
{"conformer": "4", "shape": "C1-C2-O3-C4 -78°; C2-O3-C4-C5 -175°; O3-C4-C5-C6 -178°; C4-C5-C8-C9 -168°; C13-C14-C16-O17 27°; hydrogen bond N23-H···O17 2.24 Å", "delta_e_kcal_per_mol": 0.56}
{"conformer": "5", "shape": "C1-C2-O3-C4 -75°; C2-O3-C4-C5 -170°; O3-C4-C5-C6 -177°; C4-C5-C8-C9 -168°; C13-C14-C16-O17 29°; hydrogen bond N23-H···O17 2.25 Å", "delta_e_kcal_per_mol": 0.56}

## CCOCC(C)(C)[C@H]1c2nnsc2[C@@](Cl)(C(=O)NC#N)S[C@@H]1N

{"conformer": "1", "shape": "C1-C2-O3-C4 73°; C2-O3-C4-C5 118°; O3-C4-C5-C6 -63°; C4-C5-C8-C9 -65°; C13-C14-C16-O17 -123°; hydrogen bond N18-H···O3 1.74 Å", "delta_e_kcal_per_mol": 0.00}
{"conformer": "2", "shape": "C1-C2-O3-C4 178°; C2-O3-C4-C5 -174°; O3-C4-C5-C6 -177°; C4-C5-C8-C9 80°; C13-C14-C16-O17 11°", "delta_e_kcal_per_mol": 5.21}
{"conformer": "3", "shape": "C1-C2-O3-C4 180°; C2-O3-C4-C5 -179°; O3-C4-C5-C6 -54°; C4-C5-C8-C9 -160°; C13-C14-C16-O17 9°", "delta_e_kcal_per_mol": 5.29}
{"conformer": "4", "shape": "C1-C2-O3-C4 -179°; C2-O3-C4-C5 122°; O3-C4-C5-C6 -58°; C4-C5-C8-C9 83°; C13-C14-C16-O17 11°", "delta_e_kcal_per_mol": 5.52}
{"conformer": "5", "shape": "C1-C2-O3-C4 -176°; C2-O3-C4-C5 110°; O3-C4-C5-C6 -54°; C4-C5-C8-C9 -170°; C13-C14-C16-O17 17°", "delta_e_kcal_per_mol": 6.32}